**Conformers (calculated, isolated molecules, atoms numbered as in the SMILES, hydrogens last, from a machine-learned potential, ±0.4 kJ/mol)**

C[C@H]1CO[C@@H](Oc2cn(B(O)O)nn2)SC1:

| conformer | shape | relative energy (kJ/mol) |
| --- | --- | --- |
| 1 | O4-C5-O6-C7 -68°; C5-O6-C7-C8 16°; C8-N9-B10-O11 179°; N9-B10-O11-H25 0°; N9-B10-O12-H26 180°; hydrogen bond O11-H···N13 2.27 Å | 0.0 |
| 2 | O4-C5-O6-C7 64°; C5-O6-C7-C8 -39°; C8-N9-B10-O11 0°; N9-B10-O11-H25 180°; N9-B10-O12-H26 0°; C1 on C2 axial; O6 on C5 equatorial; hydrogen bond O12-H···N13 2.27 Å | 2.5 |
| 3 | O4-C5-O6-C7 -171°; C5-O6-C7-C8 -167°; C8-N9-B10-O11 179°; N9-B10-O11-H25 0°; N9-B10-O12-H26 180°; hydrogen bond O11-H···N13 2.27 Å | 3.6 |
| 4 | O4-C5-O6-C7 -72°; C5-O6-C7-C8 19°; C8-N9-B10-O11 179°; N9-B10-O11-H25 0°; N9-B10-O12-H26 180°; C1 on C2 axial; O6 on C5 equatorial; hydrogen bond O11-H···N13 2.27 Å | 4.2 |
| 5 | O4-C5-O6-C7 -166°; C5-O6-C7-C8 -4°; C8-N9-B10-O11 -180°; N9-B10-O11-H25 0°; N9-B10-O12-H26 -180°; hydrogen bond O11-H···N13 2.27 Å | 6.4 |

NS(=O)(=O)c1nccc2cncc(C(=O)Nc3ccccc3)c12:

| conformer | shape | relative energy (kJ/mol) |
| --- | --- | --- |
| 1 | H24-N1-S2-O3 176°; N1-S2-C5-N6 90°; C12-C13-C14-O15 -121°; C13-C14-N16-C17 178°; C14-N16-C17-C18 -155°; hydrogen bond N1-H···O15 1.93 Å | 0.0 |
| 2 | H24-N1-S2-O3 -43°; N1-S2-C5-N6 -91°; C12-C13-C14-O15 120°; C13-C14-N16-C17 -17°; C14-N16-C17-C18 139°; hydrogen bond N1-H···O15 1.90 Å | 2.4 |
| 3 | H24-N1-S2-O3 -22°; N1-S2-C5-N6 91°; C12-C13-C14-O15 -120°; C13-C14-N16-C17 178°; C14-N16-C17-C18 29°; hydrogen bond N1-H···O15 1.97 Å | 7.2 |

COC(CCc1ccccc1)(OC)C(C)(C)C:

| conformer | shape | relative energy (kJ/mol) |
| --- | --- | --- |
| 1 | C1-O2-C3-C4 170°; O2-C3-C4-C5 -27°; C3-C4-C5-C6 -177°; C4-C5-C6-C7 -93°; O2-C3-O12-C13 62° | 0.0 |
| 2 | C1-O2-C3-C4 166°; O2-C3-C4-C5 61°; C3-C4-C5-C6 -169°; C4-C5-C6-C7 88°; O2-C3-O12-C13 59° | 0.1 |
| 3 | C1-O2-C3-C4 56°; O2-C3-C4-C5 -96°; C3-C4-C5-C6 -87°; C4-C5-C6-C7 -69°; O2-C3-O12-C13 -50° | 4.7 |
| 4 | C1-O2-C3-C4 -161°; O2-C3-C4-C5 6°; C3-C4-C5-C6 72°; C4-C5-C6-C7 -109°; O2-C3-O12-C13 -61° | 4.8 |
| 5 | C1-O2-C3-C4 108°; O2-C3-C4-C5 -49°; C3-C4-C5-C6 -176°; C4-C5-C6-C7 94°; O2-C3-O12-C13 146° | 10.6 |

CN(C)CNC(=O)c1cccc(Br)c1:

| conformer | shape | relative energy (kJ/mol) |
| --- | --- | --- |
| 1 | C1-N2-C4-N5 63°; N2-C4-N5-C6 98°; C4-N5-C6-O7 3°; N5-C6-C8-C9 -156° | 0.0 |
| 2 | C1-N2-C4-N5 63°; N2-C4-N5-C6 97°; C4-N5-C6-O7 3°; N5-C6-C8-C9 162° | 0.6 |
| 3 | C1-N2-C4-N5 168°; N2-C4-N5-C6 109°; C4-N5-C6-O7 8°; N5-C6-C8-C9 -155° | 2.9 |
| 4 | C1-N2-C4-N5 168°; N2-C4-N5-C6 109°; C4-N5-C6-O7 8°; N5-C6-C8-C9 27° | 3.4 |
| 5 | C1-N2-C4-N5 168°; N2-C4-N5-C6 107°; C4-N5-C6-O7 6°; N5-C6-C8-C9 20° | 3.6 |